Computed geometry and vibrations (gas phase, Å, at the energy minimum)

**CO[C@]12CSCCC[C@]1(F)CCC[C@H]2C, C12H21FOS**

Harmonic vibrations (cm^-1): 69, 107, 145, 152, 159, 189, 215, 218, 243, 261, 268, 277, 305, 319, 338, 352, 371, 391, 426, 468, 477, 521, 539, 578, 626, 680, 693, 765, 794, 825, 849, 861, 882, 912, 933, 958, 967, 986, 1003, 1032, 1055, 1057, 1075, 1098, 1118, 1131, 1138, 1166, 1175, 1181, 1186, 1205, 1228, 1230, 1240, 1250, 1289, 1303, 1321, 1337, 1353, 1356, 1374, 1382, 1393, 1400, 1407, 1417, 1423, 1463, 1468, 1476, 1483, 1488, 1492, 1499, 1502, 1504, 1510, 1514, 1524, 3017, 3029, 3035, 3038, 3043, 3048, 3049, 3049, 3052, 3054, 3077, 3084, 3089, 3092, 3096, 3102, 3106, 3116, 3121, 3134, 3155
Zero-point energy: 200.1 kcal/mol
Entropy at 298.15 K (vibrations below 60 cm^-1 counted as 60): 492.4 J/(mol K)
Rotational constants (GHz): 0.831, 0.497, 0.428

36
C12H21FOS
C 1.6945 -0.7175 -1.2654
C -0.9387 -0.3190 2.5769
C -0.1669 0.3842 0.1918
C 2.4383 1.7202 -1.3874
H 1.2128 -0.4854 -2.2157
C 2.8094 0.2928 -1.0106
F 1.2409 -1.3755 0.9433
H -1.8428 -0.4369 3.1752
H 0.2576 -2.8849 -0.8808
C -1.3437 0.0572 1.1486
H -2.6950 -0.6380 -0.3819
H 3.1627 0.2394 0.0202
C -1.5557 1.9450 -1.0260
C -0.3417 -1.9905 -0.7026
H 1.4717 0.8735 1.5029
H -0.3793 -1.2485 2.6176
H -1.2218 2.7315 -0.3490
O -0.6529 0.8559 -1.0611
H 3.6537 0.0011 -1.6385
H -2.1448 -3.0332 -0.1937
H -1.9107 0.9889 1.2300
H 1.8205 1.7119 -2.2853
S 1.5867 2.6636 -0.1005
C -1.4866 -2.2869 0.2524
H -3.0811 -1.2047 1.2382
H 2.1429 -1.7080 -1.3691
H -2.5625 1.6242 -0.7489
H -1.0986 -2.7203 1.1749
H -0.3326 0.4512 3.0495
C -2.2582 -1.0096 0.5478
H 0.1576 2.0203 1.5724
H -1.5800 2.3490 -2.0346
H 3.3347 2.3024 -1.5982
C 0.7512 1.4095 0.8897
C 0.6039 -0.8967 -0.2192
H -0.7455 -1.6662 -1.6629

**CO[C@]12CSCCC[C@]1(F)CCC[C@@H]2C, C12H21FOS**

Harmonic vibrations (cm^-1): 83, 106, 122, 140, 176, 196, 207, 218, 227, 260, 282, 289, 316, 326, 342, 368, 382, 395, 421, 460, 471, 501, 516, 598, 609, 663, 682, 773, 804, 830, 847, 864, 874, 905, 919, 931, 960, 970, 1001, 1018, 1058, 1067, 1089, 1106, 1118, 1130, 1143, 1150, 1177, 1189, 1192, 1198, 1232, 1237, 1248, 1265, 1286, 1289, 1296, 1339, 1343, 1355, 1376, 1385, 1391, 1393, 1403, 1407, 1416, 1462, 1468, 1475, 1484, 1486, 1488, 1501, 1501, 1504, 1512, 1518, 1529, 3025, 3025, 3031, 3033, 3042, 3045, 3046, 3051, 3053, 3054, 3074, 3086, 3089, 3092, 3093, 3108, 3110, 3117, 3121, 3128, 3137
Zero-point energy: 199.9 kcal/mol
Entropy at 298.15 K (vibrations below 60 cm^-1 counted as 60): 492.2 J/(mol K)
Rotational constants (GHz): 0.778, 0.507, 0.430

36
C12H21FOS
C -0.3047 0.1647 -1.0943
H 2.5792 0.4805 1.8867
H 0.8903 0.8780 3.0606
H -1.0104 -3.5340 -0.7581
O 1.5739 -0.2100 0.2026
H 0.0672 -0.6997 -3.0066
H 1.9502 -1.1735 2.0219
H 0.2949 -2.2209 0.5604
H 1.4949 1.1349 -1.7171
C -0.1332 1.0308 2.7253
H 0.6725 -1.6555 -1.6752
C 0.4797 2.3714 0.6769
H -2.7192 -3.3172 -1.1118
C 2.3815 -0.4418 1.3384
H -0.4844 1.9618 3.1709
C -0.3439 -1.4277 0.9522
C 0.1518 -0.0933 0.3742
C -1.4414 -1.9166 -2.1263
H -0.8426 2.9235 -0.9155
H -0.7496 0.2320 3.1347
H -1.3253 1.2782 0.9985
C -0.2615 1.1420 1.2064
H -1.3016 -2.5910 -2.9755
H 0.8151 3.4360 -1.1720
H 3.3253 -0.8322 0.9643
H 0.1738 3.2448 1.2562
F -1.6567 0.5420 -1.0732
H -0.2249 -1.4309 2.0326
C -0.1798 -1.0593 -2.0061
C 0.1983 2.6161 -0.8020
H -2.2873 -1.2744 -2.3652
C 0.4346 1.3726 -1.6543
H 0.0657 1.5382 -2.6683
C -1.7869 -2.7838 -0.9245
H 1.5531 2.2431 0.8369
S -2.0486 -1.9287 0.6461

**CO[C@]12CSCCC[C@@]1(F)CCC[C@H]2C, C12H21FOS**

Harmonic vibrations (cm^-1): 43, 116, 119, 147, 174, 192, 214, 222, 227, 252, 268, 293, 297, 324, 346, 360, 372, 410, 421, 467, 491, 497, 537, 574, 594, 636, 697, 787, 806, 813, 845, 860, 874, 898, 924, 928, 959, 996, 1014, 1023, 1036, 1046, 1075, 1091, 1121, 1125, 1139, 1165, 1171, 1185, 1199, 1212, 1229, 1245, 1249, 1268, 1285, 1297, 1316, 1339, 1343, 1362, 1376, 1384, 1386, 1396, 1400, 1410, 1416, 1457, 1462, 1481, 1485, 1490, 1494, 1498, 1504, 1506, 1510, 1512, 1529, 3023, 3026, 3036, 3038, 3043, 3049, 3051, 3052, 3064, 3074, 3078, 3081, 3092, 3100, 3107, 3108, 3109, 3111, 3122, 3132, 3136
Zero-point energy: 199.9 kcal/mol
Entropy at 298.15 K (vibrations below 60 cm^-1 counted as 60): 494.6 J/(mol K)
Rotational constants (GHz): 0.714, 0.495, 0.489

36
C12H21FOS
H -0.4837 -3.5218 -0.9368
H -0.1254 -0.1338 -2.2973
F -1.8831 0.0801 -0.8934
H 1.6876 1.9781 -1.0904
H -1.8036 -1.4149 1.1410
H 0.2187 -1.7369 2.6394
H 2.0872 -0.2424 -3.2462
H -0.2412 3.4369 -1.0114
H -1.2635 2.2394 -1.7845
C -0.9886 0.2999 0.1956
H -1.2661 0.9003 3.0553
C -0.8282 1.8082 0.2712
H 2.1532 -1.0433 0.6204
H 2.8624 -0.1405 -1.6727
C 0.8047 1.6661 -1.6554
H 2.1639 0.6789 0.2995
C -1.2651 -0.1563 2.7815
C 1.9739 -0.4991 -2.1930
H -0.0789 2.0469 1.0264
H -1.6663 -2.1983 -1.0105
C 0.7022 0.1363 -1.6421
C -0.6164 -2.4598 -1.1270
H 1.9511 -1.5843 -2.1053
C 1.5600 -0.1350 0.6947
H -0.3152 -2.2489 -2.1541
C 0.3397 -0.3800 -0.2261
O 0.2167 -1.8059 -0.1835
H -1.7753 2.2420 0.5991
H 0.9791 1.9892 -2.6838
H -2.7604 0.0486 1.2733
C -1.7458 -0.3464 1.3513
S 1.4299 0.3192 2.4374
H 0.2892 -0.7999 4.1332
C -0.4298 2.3659 -1.0943
C 0.1107 -0.7364 3.0599
H -1.9934 -0.6522 3.4287